Proton affinities (calculated, isolated molecules, 298.15 K, machine-learned potential, ±2 kJ/mol)

**C#Cc1nc2ccc(C(F)(F)F)cc2[nH]1**

ion formed: atom, proton affinity (kJ/mol)
- C#Cc1[nH]c2cc(C(F)(F)F)ccc2[nH+]1: N, 926

**C#Cc1nc2ccc(C(N)=O)cc2[nH]1**

- C#Cc1[nH]c2cc(C(N)=O)ccc2[nH+]1: N, 941
- C#Cc1nc2ccc(C(N)=[OH+])cc2[nH]1: O, 901

**C#Cc1nc2ccc(C)cc2[nH]1**

- C#Cc1[nH]c2cc(C)ccc2[nH+]1: N, 962

**C#Cc1nc2ccc(C=O)cc2[nH]1**

- C#Cc1[nH]c2cc(C=O)ccc2[nH+]1: N, 930
- C#Cc1nc2ccc(C=[OH+])cc2[nH]1: O, 867